Relaxed molecules, calculated positions (Å). Atoms in the order of the SMILES, hydrogens last

CC#C[C@H]1C=C[C@@H](c2ccc(F)cc2)C=C1

C1: at (-4.526, -0.548, 1.628)
C2: at (-3.093, -0.538, 1.911)
C3: at (-1.910, -0.531, 2.148)
C4: at (-0.464, -0.520, 2.417)
C5: at (0.231, -1.603, 1.636)
C6: at (1.220, -1.374, 0.776)
C7: at (1.754, -0.009, 0.447)
C8: at (1.580, 0.287, -1.033)
C9: at (2.679, 0.504, -1.859)
C10: at (2.517, 0.775, -3.215)
C11: at (1.235, 0.824, -3.725)
F12: at (1.064, 1.086, -5.032)
C13: at (0.117, 0.612, -2.936)
C14: at (0.300, 0.343, -1.586)
C15: at (1.104, 1.061, 1.276)
C16: at (0.114, 0.842, 2.140)
H17: at (-5.096, -0.751, 2.532)
H18: at (-4.848, 0.413, 1.232)
H19: at (-4.766, -1.315, 0.895)
H20: at (-0.336, -0.734, 3.485)
H21: at (-0.121, -2.613, 1.802)
H22: at (1.667, -2.206, 0.244)
H23: at (2.831, 0.002, 0.646)
H24: at (3.677, 0.464, -1.441)
H25: at (3.361, 0.948, -3.866)
H26: at (-0.867, 0.659, -3.378)
H27: at (-0.560, 0.174, -0.951)
H28: at (1.463, 2.072, 1.123)
H29: at (-0.325, 1.669, 2.682)

O=C(O)[C@@H](NCCO)c1ccc(F)cc1

O1: at (2.800, -1.029, -0.649)
C2: at (2.101, -0.226, -1.210)
O3: at (2.570, 0.701, -2.058)
C4: at (0.608, -0.102, -1.003)
N5: at (0.084, -1.426, -0.719)
C6: at (-1.321, -1.444, -0.332)
C7: at (-1.805, -2.878, -0.355)
O8: at (-1.636, -3.453, -1.633)
C9: at (0.360, 0.936, 0.083)
C10: at (-0.444, 2.043, -0.168)
C11: at (-0.717, 2.970, 0.833)
C12: at (-0.168, 2.765, 2.084)
F13: at (-0.428, 3.649, 3.059)
C14: at (0.641, 1.677, 2.370)
C15: at (0.901, 0.763, 1.358)
H16: at (3.530, 0.593, -2.084)
H17: at (0.161, 0.262, -1.928)
H18: at (0.663, -1.863, -0.010)
H19: at (-1.507, -0.994, 0.650)
H20: at (-1.880, -0.869, -1.073)
H21: at (-2.866, -2.923, -0.117)
H22: at (-1.267, -3.458, 0.405)
H23: at (-0.761, -3.176, -1.926)
H24: at (-0.867, 2.184, -1.154)
H25: at (-1.343, 3.831, 0.655)
H26: at (1.051, 1.559, 3.361)
H27: at (1.536, -0.090, 1.560)